Conformers (calculated, gas phase, atoms numbered as in the SMILES, hydrogens last, ±0.4 kJ/mol)

CC#CCC(=O)OC(=O)CC(C)(C)C:

conformer: shape, ΔE (kJ/mol)
1: C3-C4-C5-O6 142°; C4-C5-O7-C8 -42°; C5-O7-C8-O9 -22°; O7-C8-C10-C11 178°; C8-C10-C11-C12 -61°, 0.0
2: C3-C4-C5-O6 143°; C4-C5-O7-C8 -47°; C5-O7-C8-O9 -16°; O7-C8-C10-C11 94°; C8-C10-C11-C12 -59°, 3.0
3: C3-C4-C5-O6 120°; C4-C5-O7-C8 172°; C5-O7-C8-O9 125°; O7-C8-C10-C11 -92°; C8-C10-C11-C12 -64°, 5.3
4: C3-C4-C5-O6 -126°; C4-C5-O7-C8 -125°; C5-O7-C8-O9 9°; O7-C8-C10-C11 -89°; C8-C10-C11-C12 -55°, 5.6
5: C3-C4-C5-O6 2°; C4-C5-O7-C8 -180°; C5-O7-C8-O9 105°; O7-C8-C10-C11 176°; C8-C10-C11-C12 64°, 7.6

CC#CCC(=O)OC(=O)CC(F)F:

1: C3-C4-C5-O6 143°; C4-C5-O7-C8 -45°; C5-O7-C8-O9 -20°; O7-C8-C10-C11 162°; C8-C10-C11-F12 -73°, 0.0
2: C3-C4-C5-O6 142°; C4-C5-O7-C8 -45°; C5-O7-C8-O9 -18°; O7-C8-C10-C11 48°; C8-C10-C11-F12 63°, 2.8
3: C3-C4-C5-O6 2°; C4-C5-O7-C8 81°; C5-O7-C8-O9 -1°; O7-C8-C10-C11 150°; C8-C10-C11-F12 -68°, 5.7
4: C3-C4-C5-O6 0°; C4-C5-O7-C8 79°; C5-O7-C8-O9 -1°; O7-C8-C10-C11 151°; C8-C10-C11-F12 -69°, 5.8
5: C3-C4-C5-O6 139°; C4-C5-O7-C8 -46°; C5-O7-C8-O9 -11°; O7-C8-C10-C11 -85°; C8-C10-C11-F12 -57°, 7.4